Deprotonation enthalpies of CCCNc1cccc(N)c1 (computed, isolated molecules, 298.15 K, ±0.5 kcal/mol)

ion formed	atom	deprotonation enthalpy (kcal/mol)
CCC[N-]c1cccc(N)c1	N	363.9
CCCNc1cccc([NH-])c1	N	367.7